**Pair of linked rings of single atoms of N, N24, computed**

Start (Å):
N 2.70 -0.07 -0.03
N 2.24 1.15 -0.00
N 1.29 2.10 0.04
N 0.08 2.51 -0.03
N -1.40 2.28 0.02
N -2.31 1.24 -0.02
N -2.56 -0.02 0.01
N -2.30 -1.34 0.05
N -1.43 -2.26 0.01
N -0.05 -2.60 0.01
N 1.21 -2.19 -0.09
N 2.21 -1.29 0.04
N 5.41 0.08 -0.01
N 4.97 -0.00 1.36
N 4.01 -0.04 2.09
N 2.80 -0.01 2.48
N 1.34 -0.02 2.25
N 0.47 0.02 1.21
N 0.18 -0.04 0.09
N 0.50 0.04 -1.34
N 1.41 0.04 -2.40
N 2.81 -0.08 -2.57
N 3.84 -0.05 -2.22
N 5.05 -0.04 -1.31

Relaxed: 2 N6 and 6 N2
Energy released: 46.3 eV, ±2%

Relaxed positions (Å):
N (4.55, -3.02, -0.10); N (3.26, 0.56, -0.28); N (2.45, 1.39, 0.17); N (1.61, 2.06, 0.52); N (-1.70, 3.25, -0.35); N (-0.87, 3.92, -0.61); N (-3.72, 0.71, -1.00); N (-3.03, 0.16, -0.29); N (-2.34, -0.57, 0.45); N (1.16, -2.37, -0.58); N (0.83, -2.15, 0.44); N (4.41, -2.55, 0.88); N (5.42, 0.31, -0.43); N (4.57, 0.92, 0.23); N (2.57, -0.13, 2.81); N (3.22, -0.62, 3.55); N (-0.59, -0.63, 3.12); N (-0.97, -0.26, 2.12); N (-1.27, 0.24, 1.01); N (-0.68, 0.23, -2.34); N (0.34, 0.58, -2.14); N (3.08, -1.58, -3.41); N (3.84, -0.82, -3.18); N (6.30, -0.20, -0.94)

Heated to 2200 K, 1.5 ps at each temperature: 12 N2 (nitrogen)